**Computed proton affinities (gas phase, 298.15 K, ±0.5 kcal/mol)**

**N#CCSSCCCO**

ion formed: atom | proton affinity (kcal/mol)
N#CCSSCCC[OH2+]: O | 206.2
[NH+]#CCSSCCCO: N | 192.4
N#CCS[SH+]CCCO: S | 189.3
N#CC[SH+]SCCCO: S | 180.7

**COC(=O)CCCO**

COC(=[OH+])CCCO: O | 214.9

**CC(C)Nc1nnon1**

CC(C)Nc1nno[nH+]1: N | 196.0
CC(C)[NH2+]c1nnon1: N | 195.8
CC(C)Nc1non[nH+]1: N | 190.0
CC(C)Nc1n[nH+]on1: N | 181.7